**Conformers (calculated, gas phase, atoms numbered as in the SMILES, hydrogens last, ±0.1 kcal/mol)**

N#Cc1ccc(C=O)nc1:

| conformer | shape | relative energy (kcal/mol) |
| --- | --- | --- |
| 1 | C5-C6-C7-O8 0° | 0.00 |
| 2 | C5-C6-C7-O8 180° | 4.45 |

N#Cc1ccc(CN)cn1:

| conformer | shape | relative energy (kcal/mol) |
| --- | --- | --- |
| 1 | C5-C6-C7-N8 38°; C6-C7-N8-H15 -172° | 0.00 |
| 2 | C5-C6-C7-N8 -140°; C6-C7-N8-H15 -173° | 0.63 |
| 3 | C5-C6-C7-N8 -82°; C6-C7-N8-H15 59° | 0.92 |

N#Cc1ccc(S)cn1:

| conformer | shape | relative energy (kcal/mol) |
| --- | --- | --- |
| 1 | C5-C6-S7-H12 179° | 0.00 |
| 2 | C5-C6-S7-H12 0° | 0.40 |

NC(=O)c1ccc(C(=O)O)cn1:

| conformer | shape | relative energy (kcal/mol) |
| --- | --- | --- |
| 1 | H13-N1-C2-O3 1°; N1-C2-C4-C5 -180°; C6-C7-C8-O9 1°; C7-C8-O10-H17 180° | 0.00 |
| 2 | H13-N1-C2-O3 1°; N1-C2-C4-C5 -179°; C6-C7-C8-O9 -180°; C7-C8-O10-H17 180° | 0.08 |
| 3 | H13-N1-C2-O3 -180°; N1-C2-C4-C5 179°; C6-C7-C8-O9 -19°; C7-C8-O10-H17 -7° | 6.65 |
| 4 | H13-N1-C2-O3 -179°; N1-C2-C4-C5 179°; C6-C7-C8-O9 158°; C7-C8-O10-H17 -7° | 6.80 |

NC(=O)c1ccc(C(N)=O)nc1:

| conformer | shape | relative energy (kcal/mol) |
| --- | --- | --- |
| 1 | H13-N1-C2-O3 -160°; N1-C2-C4-C5 -161°; C6-C7-C8-N9 -179°; C7-C8-N9-H17 179° | 0.00 |
| 2 | H13-N1-C2-O3 9°; N1-C2-C4-C5 -21°; C6-C7-C8-N9 -179°; C7-C8-N9-H17 180° | 0.18 |

NC(=O)c1ccc(C2CC2)nc1:

| conformer | shape | relative energy (kcal/mol) |
| --- | --- | --- |
| 1 | H13-N1-C2-O3 -161°; N1-C2-C4-C5 -165°; C6-C7-C8-C9 -145° | 0.00 |
| 2 | H13-N1-C2-O3 158°; N1-C2-C4-C5 -19°; C6-C7-C8-C9 -145° | 0.71 |
| 3 | H13-N1-C2-O3 -9°; N1-C2-C4-C5 -163°; C6-C7-C8-C9 -35° | 1.70 |
| 4 | H13-N1-C2-O3 159°; N1-C2-C4-C5 -17°; C6-C7-C8-C9 35° | 2.64 |